## Vibrations of CC[C@H]1CCC[C@@H](NC(C)=O)CC[C@H]1Oc1nnno1, C13H22N4O3 (computed, gas phase, harmonic)

Vibrational wavenumbers, cm⁻¹: 30, 38, 44, 51, 57, 66, 82, 100, 128, 158, 174, 201, 211, 222, 240, 250, 288, 298, 328, 355, 362, 380, 404, 432, 436, 466, 509, 524, 566, 581, 630, 658, 674, 697, 753, 776, 783, 807, 843, 852, 862, 869, 918, 942, 965, 985, 1004, 1008, 1018, 1034, 1043, 1046, 1060, 1067, 1089, 1115, 1125, 1139, 1141, 1153, 1158, 1179, 1190, 1249, 1260, 1266, 1278, 1296, 1314, 1325, 1348, 1363, 1366, 1372, 1381, 1390, 1396, 1403, 1405, 1410, 1420, 1424, 1427, 1431, 1447, 1480, 1485, 1489, 1493, 1494, 1497, 1498, 1508, 1516, 1517, 1542, 1624, 1737, 3012, 3023, 3026, 3034, 3034, 3040, 3044, 3057, 3058, 3066, 3069, 3076, 3081, 3090, 3092, 3095, 3108, 3112, 3119, 3142, 3148, 3648
Zero-point energy: 225.3 kcal/mol
Entropy at 298.15 K (vibrations below 60 cm^-1 counted as 60): 614.4 J/(mol K)
Rotational constants (GHz): 0.659, 0.161, 0.147